Relaxed molecules: calculated positions (Å); atoms in no particular order

H1: at (-2.326, 0.408, 0.524)
S2: at (-0.783, -0.924, -1.469)
F3: at (2.650, 1.589, -1.155)
C4: at (0.513, -1.564, 2.266)
C5: at (0.379, 1.352, -1.758)
C6: at (-0.638, -0.883, 0.281)
H7: at (1.303, -2.120, 2.750)
C8: at (0.388, -1.605, 0.885)
O9: at (-0.512, -2.236, -1.933)
H10: at (1.064, -2.191, 0.278)
C11: at (-1.536, -0.129, 1.027)
C12: at (-1.402, -0.099, 2.412)
C13: at (-0.380, -0.813, 3.026)
H14: at (-0.279, -0.788, 4.102)
O15: at (-1.968, -0.225, -1.839)
H16: at (-0.397, 1.746, -2.413)
H17: at (2.060, 1.549, -3.073)
C18: at (1.716, 1.930, -2.114)
H19: at (1.645, 3.017, -2.149)
O20: at (0.469, -0.072, -1.931)
H21: at (-2.097, 0.476, 3.005)
H22: at (0.134, 1.583, -0.720)

Bonds of each atom but hydrogen, with their lengths:
S2: C6 1.756, O9 1.418, O15 1.425, O20 1.583
F3: C18 1.381
C4: H7 1.081, C8 1.387, C13 1.392
C5: H16 1.089, C18 1.499, O20 1.437, H22 1.091
C6: S2 1.756, C8 1.392, C11 1.390
C8: C4 1.387, C6 1.392, H10 1.081
O9: S2 1.418
C11: H1 1.080, C6 1.390, C12 1.392
C12: C11 1.392, C13 1.390, H21 1.079
C13: C4 1.392, C12 1.390, H14 1.081
O15: S2 1.425
C18: F3 1.381, C5 1.499, H17 1.088, H19 1.090
O20: S2 1.583, C5 1.437

Double bonds: S2=O9, S2=O15
Aromatic bonds: C4:C8, C4:C13, C6:C8, C6:C11, C11:C12, C12:C13

SMILES: O=S(=O)(OCCF)c1ccccc1

Atoms in the order of the SMILES: O9, S2, O15, O20, C5, C18, F3, C6, C11, C12, C13, C4, C8

---

H1: at (-1.952, -1.176, -1.423)
H2: at (-0.895, 1.512, 0.944)
C3: at (1.137, 0.992, 1.398)
C4: at (-0.043, 1.050, 0.439)
C5: at (-0.504, -0.306, -0.064)
H6: at (-0.817, -0.911, 0.793)
H7: at (0.969, 0.203, 2.141)
H8: at (1.219, 1.934, 1.937)
H9: at (0.221, 1.685, -0.409)
N10: at (0.360, -3.215, -1.386)
O11: at (2.377, 0.812, 0.745)
H12: at (2.281, 0.052, 0.162)
H13: at (-1.338, 0.410, -1.913)
C14: at (-1.644, -0.195, -1.060)
H15: at (-2.507, 0.275, -0.590)
N16: at (0.461, -2.142, -1.031)
N17: at (0.675, -0.978, -0.683)

Bonds of each atom but hydrogen, with their lengths:
C3: C4 1.522, H7 1.097, H8 1.088, O11 1.413
C4: H2 1.093, C3 1.522, C5 1.518, H9 1.092
C5: C4 1.518, H6 1.095, C14 1.518, N17 1.492
N10: N16 1.135
O11: C3 1.413, H12 0.963
C14: H1 1.090, C5 1.518, H13 1.090, H15 1.089
N16: N10 1.135, N17 1.234
N17: C5 1.492, N16 1.234

Double bonds: N10=N16, N16=N17

C5 [C@H]: H6, C4, N17 anticlockwise seen from C14

SMILES: C[C@H](CCO)N=[N+]=[N-]

Atoms in the order of the SMILES: C14, C5, C4, C3, O11, N17, N16, N10

---

C1: at (-0.002, 1.250, -1.792)
N2: at (1.217, 1.465, 0.284)
H3: at (2.039, 1.156, -0.212)
N4: at (-2.117, 1.974, 0.790)
C5: at (-0.100, -1.092, 0.971)
H6: at (0.876, 0.815, -2.267)
H7: at (1.279, 1.216, 1.261)
O8: at (-0.006, -0.465, 1.995)
C9: at (-1.153, 1.508, 0.354)
H10: at (0.004, 2.327, -1.931)
O11: at (-0.080, -0.522, -0.256)
C12: at (-0.249, -2.578, 0.865)
H13: at (-1.162, -2.815, 0.323)
H14: at (-0.279, -3.007, 1.861)
H15: at (0.587, -2.989, 0.303)
C16: at (0.040, 0.933, -0.309)
H17: at (-0.894, 0.825, -2.240)

Bonds of each atom but hydrogen, with their lengths:
C1: H6 1.089, H10 1.086, C16 1.517, H17 1.085
N2: H3 1.009, H7 1.010, C16 1.421
N4: C9 1.156
C5: O8 1.204, O11 1.353, C12 1.497
O8: C5 1.204
C9: N4 1.156, C16 1.481
O11: C5 1.353, C16 1.461
C12: C5 1.497, H13 1.088, H14 1.085, H15 1.088
C16: C1 1.517, N2 1.421, C9 1.481, O11 1.461

Double bond: C5=O8
Triple bond: N4#C9

SMILES: CC(=O)O[C@](C)(N)C#N

Atoms in the order of the SMILES: C12, C5, O8, O11, C16, C1, N2, C9, N4

---

Si1: at (-0.382, -0.375, 1.128)
H2: at (1.703, -1.654, 1.023)
N3: at (-0.918, 1.510, -0.806)
C4: at (-1.564, 0.395, -0.102)
H5: at (-1.056, -1.469, 1.859)
O6: at (1.824, 0.143, -1.621)
H7: at (0.736, -1.879, -0.459)
H8: at (-2.401, 0.792, 0.478)
C9: at (1.947, -0.141, -0.450)
H10: at (0.093, 0.638, 2.091)
H11: at (-1.985, -0.377, -0.758)
H12: at (-1.594, 2.017, -1.360)
C13: at (1.111, -1.148, 0.258)
H14: at (2.701, 0.379, 0.166)
H15: at (-0.213, 1.168, -1.447)

Bonds of each atom but hydrogen, with their lengths:
Si1: C4 1.872, H5 1.478, H10 1.476, C13 1.893
N3: C4 1.468, H12 1.010, H15 1.012
C4: Si1 1.872, N3 1.468, H8 1.093, H11 1.097
O6: C9 1.211
C9: O6 1.211, C13 1.488, H14 1.104
C13: Si1 1.893, H2 1.092, H7 1.090, C9 1.488

Double bond: O6=C9

SMILES: NC[SiH2]CC=O

Atoms in the order of the SMILES: N3, C4, Si1, C13, C9, O6